# Geometry, calculated (isolated molecules, Å, at the energy minimum)

39
C11H21NO4S2
H 0.1969 -3.1635 2.0060
H -4.3934 0.3157 1.0112
H -4.1169 -1.3676 0.3103
C 0.3429 1.0376 -0.2726
H 3.7811 -1.3704 -2.6906
H -0.0698 2.1853 -2.0465
C 2.8119 0.4232 -0.0942
H 2.2655 1.6336 -2.3575
N -2.1305 1.4020 0.1162
H -0.6798 2.8718 0.2348
H -2.4039 1.7563 -0.7901
H -1.9315 -0.6631 -0.5646
H 3.2084 -0.0041 0.8237
S -1.9000 -2.2154 1.8503
O 2.3106 -0.6966 -0.8222
H 1.9774 2.4369 -0.1954
H -0.5708 0.5110 -2.1598
C -2.3796 -0.0066 0.1778
H 3.6415 0.8717 -0.6421
H 0.1983 -1.8732 0.7896
H -0.6314 1.6749 1.5218
H 0.2253 -0.0136 -0.0133
H 1.5085 -1.3051 -2.5250
O 3.3817 -0.5165 -2.8738
C 1.7173 1.4657 0.2328
H 0.0795 -1.5214 4.0437
C 0.2289 1.1622 -1.7965
H 1.6702 1.6023 1.3148
O -2.2620 -2.5864 3.1876
C -2.4655 -0.5849 1.5640
C -0.7640 1.8029 0.4449
C -0.1169 -2.1420 1.7956
O -2.2965 -3.0334 0.7384
H -2.3436 0.0778 2.4063
C 2.1460 -0.4770 -2.2036
S 0.6026 -0.9628 2.9452
C -3.7022 -0.4539 0.7068
H 1.3428 0.8675 -3.6245
C 1.5210 0.8592 -2.5494

Structure: O=S(=O)(CS)[C@@H]1C[C@H]1NC[C@@H]1CCO[C@H](O)CC1

49
C20H25NO2S
H 0.2359 2.0043 1.1917
C -1.6763 0.9063 -3.0905
H 0.0492 -3.0012 3.3526
H -3.3331 1.1181 1.9782
C -1.2413 2.5004 -1.3081
C 2.4722 -1.4572 1.6915
C -1.7689 3.3559 -0.1890
C 1.5750 -0.3573 -4.4036
H -2.7281 3.7883 -0.4829
H -3.4301 1.1419 0.2050
H -2.3722 0.3586 -3.7127
H -1.0817 4.1867 -0.0160
C 0.0921 -1.7584 1.6109
C -1.9602 2.6149 1.1410
H -1.1208 0.2491 0.0500
S -1.4556 -0.9581 2.0169
N 1.1681 -0.8544 1.9778
H -0.6621 -3.7551 1.9250
H 1.6107 -4.7176 2.4663
H 1.5654 -3.9700 0.8796
C 1.5136 -3.7614 1.9524
H 1.9550 -1.0523 -5.1390
C -1.4415 0.5244 1.0535
H 3.5433 0.2533 -3.7495
C 0.2231 -0.1972 -4.2423
H -0.4737 -0.7625 -4.8473
C -2.7774 1.2986 1.0592
C 2.4795 0.3862 -3.6118
H 2.6758 -2.7054 3.4251
H 3.2432 -0.7616 2.0206
H 0.0855 -1.8687 0.5221
C 2.6559 -2.8262 2.3382
H 3.6165 -3.2514 2.0429
H -3.2016 1.9173 -2.0086
H -0.6821 1.7294 2.6917
C 0.1102 2.3505 -1.5134
H -2.3297 3.3274 1.8774
O -1.4077 -0.6108 3.4147
C 0.6203 1.4557 -2.4850
H 1.0917 -0.6670 2.9733
C -0.2864 0.7097 -3.2804
C -2.1364 1.7756 -2.1367
C 2.0131 1.2730 -2.6762
H 2.7024 1.8443 -2.0681
C 0.1600 -3.1306 2.2730
C -0.7419 1.7774 1.6063
H 2.5593 -1.5467 0.6051
H 0.8136 2.9151 -0.9128
O -2.5219 -1.7913 1.5323

Structure: O=S(=O)([C@H]1C[C@H](Cc2ccc3ccccc3c2)C1)[C@@H]1CCCCN1

25
C8H13NO2S
C -1.2121 0.3948 1.9772
H -0.8732 -2.0173 0.0311
H 1.0184 -3.4384 0.7765
O -1.3406 4.0242 -0.7918
C -0.0691 -1.5611 0.6131
H -1.8927 0.2783 -0.0772
C 0.2014 -0.1644 0.0827
H 2.0044 -1.9779 1.0098
C 1.1724 -2.4146 0.4437
C -1.0266 0.6519 0.4726
H -0.6110 1.0896 2.5632
H 0.8541 0.7169 -1.7904
S -0.6344 -1.3117 2.3184
C 0.5800 -0.2588 -1.3842
H -2.2520 0.4950 2.2768
H 1.0593 0.2356 0.6406
N -1.6733 2.6709 -0.6352
H 2.6359 -0.7765 -0.9994
H -0.2618 -0.6395 -1.9666
H -2.0114 4.3336 -1.4040
O 1.4888 -2.4881 -0.9373
C 1.7631 -1.2149 -1.5007
C -0.8735 2.1035 0.1767
H 2.0219 -1.4001 -2.5403
H -0.0680 2.6689 0.6445

Structure: O/N=C/[C@@H]1CS[C@@H]2COCC[C@@H]12

25
C8H13NO2S
C -0.3941 -0.5040 0.7732
N 0.8497 -2.5127 1.1554
C -1.0053 1.5464 -0.4138
S -2.1170 1.5626 1.0253
C -0.6144 0.0831 -0.6284
H -1.4015 -0.0697 2.6605
H 0.5042 -0.0771 1.2200
H -1.5487 1.9270 -1.2783
H -0.0694 3.4720 -0.1309
H 0.2469 0.1431 -2.5945
H 0.9907 -1.0517 -1.5349
C 0.2182 2.4233 -0.1684
O 1.1614 2.2867 -1.2125
H 2.4481 0.9542 -2.0062
H -1.4724 -0.4368 -1.0660
H -1.0340 -2.6072 0.3446
H 0.6783 2.1635 0.7923
H 2.1421 0.7326 -0.2786
C 0.5824 -0.0395 -1.5724
H -2.4434 -0.7915 1.4263
C 1.6736 0.9655 -1.2429
C -0.2309 -1.9845 0.7379
C -1.6193 -0.0981 1.5959
H 1.6517 -4.1798 1.3759
O 0.8031 -3.9074 1.0205

Structure: O/N=C/[C@@H]1CS[C@H]2COCC[C@@H]12

25
C11H10N4
H -1.3207 -2.3248 2.8368
C -1.5462 0.7436 -2.3065
H 2.9800 0.7997 1.0277
C -1.5735 -2.6000 0.6511
N -1.8070 2.0815 -2.2967
H 0.6443 4.2174 -0.1714
C 1.8950 2.6054 0.5220
H 1.0950 -2.9200 0.0487
C -0.4324 -1.6458 0.9210
C 0.8173 -1.8744 0.1855
H -1.3999 -3.3696 -0.0861
C 0.8518 3.1577 -0.1708
H -2.2282 0.1593 -2.9079
H -0.1651 -3.5193 2.0902
H -0.6912 -0.6198 1.1343
C 0.0125 2.3033 -0.9204
C 0.2367 0.9091 -0.9513
N -1.0274 2.8566 -1.6054
C 1.3251 0.3534 -0.2131
C 2.1376 1.2124 0.4908
N -0.5832 0.1157 -1.6789
H -2.5656 -2.1775 0.6480
C -0.8370 -2.6866 1.9434
N 1.6263 -1.0132 -0.2906
H 2.5558 3.2358 1.0997

Structure: C(=N/c1cccc2nncnc12)/C1CC1

11
C3H4N2O2
H -0.7571 -0.5569 1.0444
C 0.9225 1.2093 0.5641
O -0.4902 -0.7006 -2.0276
C -0.1860 -0.3469 -0.9046
N 0.5761 0.7806 -0.6636
O -1.4996 -2.0428 -0.0540
H -1.5781 -1.9927 -1.0233
N -0.5252 -1.0692 0.2065
H 0.8767 1.2797 -1.4827
C 1.1957 1.5636 1.6818
H 1.4651 1.8761 2.6588

Structure: C#CNC(=O)NO